Geometry (calculated, gas phase, Å, at the energy minimum)

**C[C@H]1CC[C@H](N/C=N/O)[C@H]([N+](=O)[O-])C1, C8H15N3O3**

29
C[C@H]1CC[C@H](N/C=N/O)[C@H]([N+](=O)[O-])C1 C8H15N3O3
C -2.158 2.694 -0.349
C -1.031 1.691 -0.541
C 0.184 2.047 0.311
C 1.326 1.051 0.133
C 0.860 -0.376 0.397
N 1.953 -1.313 0.243
C 1.845 -2.574 0.772
N 0.888 -2.895 1.558
O 1.103 -4.216 2.027
C -0.400 -0.754 -0.385
N -0.153 -0.912 -1.871
O 0.954 -0.661 -2.331
O -1.102 -1.292 -2.534
C -1.502 0.281 -0.199
H -2.481 2.710 0.694
H -1.836 3.700 -0.616
H -3.021 2.440 -0.964
H -0.728 1.707 -1.594
H 0.530 3.052 0.064
H -0.124 2.069 1.362
H 1.726 1.123 -0.879
H 2.140 1.273 0.823
H 0.546 -0.447 1.442
H 2.418 -1.268 -0.649
H 2.634 -3.276 0.522
H 0.339 -4.357 2.588
H -0.740 -1.742 -0.081
H -1.803 0.247 0.852
H -2.367 -0.003 -0.795

Rotational constants (GHz): 1.037, 0.438, 0.397

**C[C@H]1CC[C@H](N/C=N/O)[C@@H]([N+](=O)[O-])C1, C8H15N3O3**

29
C[C@H]1CC[C@H](N/C=N/O)[C@@H]([N+](=O)[O-])C1 C8H15N3O3
C 0.909 2.940 -1.725
C 0.126 1.975 -0.848
C -0.331 0.747 -1.629
C -1.077 -0.237 -0.738
C -0.216 -0.682 0.443
N -0.943 -1.595 1.307
C -1.012 -2.923 0.968
N -0.646 -3.341 -0.183
O -0.885 -4.737 -0.260
C 0.211 0.558 1.221
N 1.060 0.117 2.383
O 0.475 -0.091 3.443
O 2.251 -0.053 2.201
C 0.970 1.538 0.347
H 1.808 2.456 -2.111
H 1.216 3.824 -1.167
H 0.311 3.266 -2.576
H -0.767 2.488 -0.472
H -0.968 1.052 -2.461
H 0.546 0.258 -2.065
H -1.375 -1.124 -1.293
H -1.984 0.226 -0.341
H 0.685 -1.176 0.060
H -0.874 -1.422 2.298
H -1.421 -3.594 1.716
H -0.560 -4.947 -1.137
H -0.660 1.017 1.687
H 1.269 2.402 0.943
H 1.884 1.058 -0.009

Rotational constants (GHz): 0.853, 0.476, 0.341

**C[C@H]1CC[C@H](N/C=N\O)[C@H]([N+](=O)[O-])C1, C8H15N3O3**

29
C[C@H]1CC[C@H](N/C=N\O)[C@H]([N+](=O)[O-])C1 C8H15N3O3
C -0.341 -0.089 -3.546
C -0.336 -0.326 -2.044
C 0.989 -0.919 -1.573
C 1.004 -1.173 -0.069
C 0.657 0.088 0.716
N 0.665 -0.157 2.140
C 0.953 0.855 3.010
N 0.650 0.902 4.254
O -0.102 -0.257 4.579
C -0.616 0.781 0.216
N -1.880 0.031 0.576
O -2.925 0.625 0.374
O -1.798 -1.102 1.028
C -0.604 0.976 -1.295
H -1.291 0.329 -3.877
H -0.173 -1.019 -4.087
H 0.450 0.610 -3.825
H -1.135 -1.035 -1.801
H 1.189 -1.850 -2.105
H 1.794 -0.225 -1.840
H 1.989 -1.509 0.256
H 0.292 -1.958 0.183
H 1.446 0.823 0.519
H 0.001 -0.836 2.479
H 1.533 1.688 2.634
H -0.314 -0.109 5.502
H -0.745 1.735 0.725
H 0.193 1.690 -1.524
H -1.545 1.429 -1.605

Rotational constants (GHz): 1.239, 0.425, 0.367

**CSSCN(C)C, C4H11NS2**

18
CSSCN(C)C C4H11NS2
C 2.087 2.653 0.706
S 0.339 2.217 0.555
S 0.277 0.392 1.453
C 0.574 -0.786 0.042
N -0.576 -1.304 -0.627
C -1.367 -0.284 -1.290
C -1.399 -2.140 0.228
H 2.191 3.656 0.294
H 2.707 1.964 0.139
H 2.384 2.654 1.751
H 1.131 -1.608 0.490
H 1.210 -0.249 -0.660
H -0.725 0.320 -1.930
H -1.869 0.385 -0.578
H -2.124 -0.768 -1.904
H -2.177 -2.605 -0.374
H -0.787 -2.926 0.669
H -1.877 -1.570 1.035

Rotational constants (GHz): 3.645, 0.979, 0.896

**NC(=O)c1cc(S)no1, C4H4N2O2S**

13
NC(=O)c1cc(S)no1 C4H4N2O2S
N -2.523 -0.738 0.250
C -1.551 -0.645 -0.685
O -1.681 -0.956 -1.851
C -0.256 -0.120 -0.183
C 0.911 0.106 -0.829
C 1.757 0.604 0.201
S 3.422 1.086 0.014
N 1.144 0.669 1.360
O -0.151 0.205 1.117
H -3.420 -1.086 -0.031
H -2.361 -0.462 1.200
H 1.128 -0.060 -1.868
H 3.581 1.398 1.305

Rotational constants (GHz): 4.394, 0.736, 0.631

**NC(=O)[C@](N)(O)CC1CC1, C6H12N2O2**

22
NC(=O)[C@](N)(O)CC1CC1 C6H12N2O2
N -0.992 2.267 1.611
C -1.309 0.962 1.694
O -1.751 0.418 2.693
C -1.013 0.133 0.435
N -1.223 0.934 -0.746
O -1.874 -0.987 0.465
C 0.448 -0.329 0.503
C 0.836 -1.197 -0.663
C 1.456 -0.572 -1.886
C 2.292 -1.405 -0.954
H -0.790 2.647 0.703
H -1.186 2.865 2.392
H -0.833 0.455 -1.547
H -2.219 1.026 -0.906
H -2.136 -1.081 1.392
H 1.104 0.543 0.548
H 0.564 -0.881 1.438
H 0.186 -2.045 -0.831
H 1.613 0.497 -1.873
H 1.215 -0.985 -2.854
H 3.001 -0.888 -0.324
H 2.609 -2.378 -1.293

Rotational constants (GHz): 2.510, 0.789, 0.767